Computed enthalpies of isomers (gas phase, 298.15 K)

**C7H7F3O (±2 kJ/mol)**

isomer: enthalpy above the lowest of these (kJ/mol)
C=C/C=C/C(=O)CC(F)(F)F: 0.0
O/C=C/C=C/C=C/C(F)(F)F: 34.2
C=C/C=C/C=C\OC(F)(F)F: 49.5
CC(=O)CC#CCC(F)(F)F: 53.3
CC#CCC(=O)CC(F)(F)F: 59.0
CC(=O)CC=C=CC(F)(F)F: 62.4
C#CC[C@H](CC=O)C(F)(F)F: 83.2
C=C(C)C=C=COC(F)(F)F: 120.0
C#CC/C=C/COC(F)(F)F: 135.9
CC#C/C=C/OCC(F)(F)F: 144.1
CC#CCO/C=C/C(F)(F)F: 153.0
FC(F)(F)OC=C=CC1CC1: 170.9

**C7H9BrS2 (±0.8 kJ/mol)**

C#C[C@]1(Br)CCSC[C@@H]1S: 0.0
C#C[C@]1(Br)CCSC[C@H]1S: 0.7

**C6H14N2O (±0.8 kJ/mol)**

CN(C)[C@H]1OCC[C@@H]1N: 0.0
CN(C)[C@H]1OCC[C@H]1N: 7.3

**C11H15NOS (±1 kJ/mol)**

CO/C(CSC)=N/Cc1ccccc1: 0.0
CO/C(CSC)=N\Cc1ccccc1: 9.9

**C10H18O2S (±1 kJ/mol)**

CO[C@H]1CCO[C@@H]2SCCC[C@H]2C1: 0.0
CO[C@H]1CCO[C@@H]2SCCC[C@@H]2C1: 2.5
CO[C@H]1CCO[C@H]2SCCC[C@H]2C1: 3.0
CO[C@H]1CCO[C@H]2SCCC[C@@H]2C1: 8.9

**C9H7NO5 (±3 kJ/mol)**

O=C(O)c1cccc(C(=O)C[N+](=O)[O-])c1: 0.0
O=C(O)C(=O)Cc1ccc([N+](=O)[O-])cc1: 18.8
O=Cc1cccc(C(=O)OC[N+](=O)[O-])c1: 48.3

**C14H22O5S (±1.3 kJ/mol)**

O=S(=O)([C@H]1CC[C@H]2CCO[C@H]2O1)[C@H]1OCC[C@@H]2CC[C@@H]21: 0.0
O=S(=O)([C@H]1CC[C@H]2CCO[C@@H]2O1)[C@H]1OCC[C@H]2CC[C@H]21: 36.7
O=S(=O)([C@H]1CC[C@H]2CCO[C@@H]2O1)[C@H]1OCC[C@H]2CC[C@@H]21: 57.6
O=S(=O)([C@H]1CC[C@H]2CCO[C@@H]2O1)[C@H]1OCC[C@@H]2CC[C@H]21: 77.8

**C10H16O2S2 (±1 kJ/mol)**

C1C[C@H]2CSC[C@H]3CSCO[C@]32CO1: 0.0
C1C[C@H]2CSC[C@@H]3CSCO[C@@]32CO1: 20.1
C1C[C@H]2CSC[C@H]3CSCO[C@@]32CO1: 33.5
C1C[C@H]2CSC[C@@H]3CSCO[C@]32CO1: 43.5